Conformers of O=C(/C=C(/O)C1CCC1)C[N+](=O)[O-] (computed, gas phase, atoms numbered as in the SMILES, hydrogens last, ±0.1 kcal/mol)

conformer	shape	ΔE (kcal/mol)
1	O1-C2-C3-C4 12°; C3-C4-O5-H15 1°; C3-C4-C6-C7 161°; O1-C2-C10-N11 -157°; C2-C10-N11-O12 -92°	0.00
2	O1-C2-C3-C4 -10°; C3-C4-O5-H15 -2°; C3-C4-C6-C7 104°; O1-C2-C10-N11 171°; C2-C10-N11-O12 -86°	0.05
3	O1-C2-C3-C4 8°; C3-C4-O5-H15 1°; C3-C4-C6-C7 -116°; O1-C2-C10-N11 -160°; C2-C10-N11-O12 -94°	0.06
4	O1-C2-C3-C4 -9°; C3-C4-O5-H15 176°; C3-C4-C6-C7 -169°; O1-C2-C10-N11 164°; C2-C10-N11-O12 -82°	0.94
5	O1-C2-C3-C4 -7°; C3-C4-O5-H15 -1°; C3-C4-C6-C7 -174°; O1-C2-C10-N11 169°; C2-C10-N11-O12 91°	1.24